Conformers of O=C(Cc1ccc(C(F)(F)F)cc1)OO[N+](=O)[O-], computed (isolated molecules, atoms numbered as in the SMILES, hydrogens last, ±0.4 kJ/mol)

conformer: shape | ΔE (kJ/mol)
- 1: O1-C2-C3-C4 87°; C2-C3-C4-C5 -71°; C6-C7-C8-F9 -154°; O1-C2-O14-O15 0°; C2-O14-O15-N16 -81° | 0.0
- 2: O1-C2-C3-C4 75°; C2-C3-C4-C5 106°; C6-C7-C8-F9 100°; O1-C2-O14-O15 2°; C2-O14-O15-N16 -81° | 0.1
- 3: O1-C2-C3-C4 87°; C2-C3-C4-C5 -74°; C6-C7-C8-F9 35°; O1-C2-O14-O15 -6°; C2-O14-O15-N16 82° | 0.9
- 4: O1-C2-C3-C4 3°; C2-C3-C4-C5 94°; C6-C7-C8-F9 -152°; O1-C2-O14-O15 -3°; C2-O14-O15-N16 81° | 2.1
- 5: O1-C2-C3-C4 9°; C2-C3-C4-C5 90°; C6-C7-C8-F9 -63°; O1-C2-O14-O15 4°; C2-O14-O15-N16 -82° | 2.4